**Geometry and vibrations, calculated (isolated molecules, Å, at the energy minimum)**

CC(=O)[C@@H]1C=C1Br, C5H5BrO:

Frequencies (harmonic, cm-1): 57, 85, 138, 232, 288, 346, 425, 501, 532, 624, 714, 789, 838, 971, 1009, 1033, 1072, 1162, 1279, 1336, 1396, 1470, 1482, 1756, 1782, 3044, 3112, 3122, 3169, 3306
Zero-point energy: 53.0 kcal/mol
Entropy at 298.15 K (vibrations below 60 cm^-1 counted as 60): 375.0 J/(mol K)
Rotational constants (GHz): 4.035, 0.834, 0.800

12
C5H5BrO
C 0.3974 0.4118 -1.5853
H -0.7114 0.7838 2.3522
C -0.2887 -0.6669 -1.4393
H 1.7331 -1.1371 -0.5905
H -1.5552 0.1241 0.9277
H -0.6072 1.5897 0.7669
C 0.5679 -0.1956 0.9680
O 1.3234 -0.5828 1.8340
C -0.6551 0.6290 1.2801
C 0.8367 -0.5377 -0.4632
H 0.6321 1.3339 -2.0800
Br -1.6730 -1.7523 -1.9705

C1CC[C@@H]2CSCOCC[C@H]2C1, C10H18OS:

Frequencies (harmonic, cm-1): 70, 96, 136, 196, 200, 240, 259, 307, 330, 356, 373, 422, 443, 460, 480, 543, 571, 717, 755, 775, 803, 818, 862, 875, 899, 926, 960, 971, 984, 1005, 1052, 1060, 1078, 1100, 1114, 1128, 1135, 1144, 1165, 1205, 1233, 1256, 1277, 1283, 1292, 1297, 1317, 1329, 1342, 1353, 1354, 1372, 1378, 1390, 1391, 1400, 1407, 1418, 1454, 1484, 1486, 1489, 1492, 1494, 1504, 1507, 2990, 2998, 3005, 3008, 3011, 3016, 3018, 3022, 3028, 3045, 3061, 3062, 3073, 3078, 3083, 3101, 3110, 3113
Zero-point energy: 169.9 kcal/mol
Entropy at 298.15 K (vibrations below 60 cm^-1 counted as 60): 432.4 J/(mol K)
Rotational constants (GHz): 1.447, 0.580, 0.465

30
C10H18OS
S -0.8086 -2.1182 1.9382
C -0.1577 0.4518 0.8804
H -0.3574 1.1352 -2.5013
H 0.1317 3.4403 -1.7028
H -1.8456 -1.1177 -0.3464
H 1.2731 -1.0209 1.5695
C 0.3531 2.8964 0.3783
H 0.3246 -0.2600 2.8414
H 0.9424 -0.1543 -0.8532
H -1.4883 1.6310 -1.2561
H 0.6440 1.8951 2.2672
H 0.2330 -2.3314 -2.1958
H -1.4713 -0.7685 -2.0198
C 0.4343 2.5782 -1.1064
H 1.0114 3.7285 0.6324
C -1.0247 -1.0202 -1.0533
O 0.6509 -2.6894 -0.2832
H 1.7634 1.4049 1.0079
H -0.4901 -4.1064 0.7046
H 1.0382 -3.5734 1.4528
H -0.6659 3.2080 0.6265
C -0.0929 0.1260 -0.6229
H -1.1989 0.7084 1.1140
C 0.1620 -3.2488 0.8964
H -1.0615 -3.1689 -1.3300
C -0.3255 -2.3608 -1.2607
C 0.2745 -0.6674 1.8315
C 0.7176 1.6697 1.2010
H 1.4724 2.3554 -1.3711
C -0.4379 1.3773 -1.4391